Computed isomers (gas phase, 298.15 K)

C4H6BBrO3 (±0.19 kcal/mol):

isomer: relative enthalpy (kcal/mol)
O=C[C@H](Br)/C=C\B(O)O: 0.0
O=C[C@H](Br)/C=C/B(O)O: 0.7

C7H14F3NOSi (±0.6 kcal/mol):

C[Si](C)(C)CNC(=O)CC(F)(F)F: 0.0
C[Si](C)(C)CN(C=O)CC(F)(F)F: 9.6

C7H10O3S (±0.5 kcal/mol):

O=C(O)[C@H]1CCC(=O)[C@H](S)C1: 0.0
CC(=O)CCC(=O)SCC=O: 19.8
C=CCSC(=O)CC(=O)OC: 26.7
COC(=O)CC(=O)/C=C/CS: 28.8
CS(=O)(=O)[C@H]1CC=CC(=O)C1: 29.6
C=CCC(=S)OCOC(C)=O: 34.6
OCCOc1cscc1CO: 39.3
CS[C@H]1C(=O)OC[C@@H]1[C@H]1CO1: 42.3
C=C[C@H](O/C=C\SC)C(=O)O: 45.2
CC#CC[C@H](C(=O)O)[S@](C)=O: 55.7
C[S@](=O)[C@H](C=O)/C=C/[C@@H]1CO1: 85.0
S=C(C[C@H]1CO1)OC[C@H]1CO1: 87.1